## Reaction enthalpies from bond strengths (computed, gas phase, 298.15 K, bond dissociation enthalpies in kJ/mol, from a machine-learned potential, ±2 kJ/mol)

CCC1CC(N)CS1 + CCl -> C + CC(Cl)C1CC(N)CS1
Broken: H-C in CCC1CC(N)CS1 409, C-Cl in CCl 350
Formed: H-C in C 438, C-Cl in CC(Cl)C1CC(N)CS1 353
ΔH = 759 - 791 = -32 kJ/mol